Bonds broken and formed (calculated, gas phase, 298.15 K, bond dissociation enthalpies in kJ/mol, machine-learned potential, ±2 kJ/mol)

COC(=O)C1=NCCO1 + methane (C) -> CC1=NCCO1 + methyl formate (COC=O)
Broken: C-C in COC(=O)C1=NCCO1 429, C-H in methane (C) 438
Formed: C-C in CC1=NCCO1 459, C-H in methyl formate (COC=O) 416
ΔH = 867 - 875 = -8 kJ/mol

CCC(O)CBr + hydrogen fluoride (F) -> CCF + OCCBr
Broken: C-C in CCC(O)CBr 349, F-H in hydrogen fluoride (F) 570
Formed: C-F in CCF 473, C-H in OCCBr 385
ΔH = 919 - 858 = 61 kJ/mol

C#CCNCC=C + hydrogen ([H][H]) -> C#CCNC + ethylene (C=C)
Broken: C-C in C#CCNCC=C 395, H-H in hydrogen ([H][H]) 435
Formed: C-H in C#CCNC 393, C-H in ethylene (C=C) 462
ΔH = 830 - 855 = -25 kJ/mol

O=C1NCC1C1CC1 + bromine (BrBr) -> bromocyclopropane (BrC1CC1) + O=C1NCC1Br
Broken: C-C in O=C1NCC1C1CC1 420, Br-Br in bromine (BrBr) 192
Formed: C-Br in bromocyclopropane (BrC1CC1) 324, C-Br in O=C1NCC1Br 286
ΔH = 612 - 610 = 2 kJ/mol